Tautomers (calculated, isolated molecules, 298.15 K, from a machine-learned potential, ±0.016 eV)

tautomer A	tautomer B	ΔH (A to B) (eV)	ΔG (A to B) (eV)	B at equilibrium (%)
NCCOC=[N+]([O-])O	NCCOC[N+](=O)[O-]	-0.645	-0.647	>99
NCOC=CO	NCOCC=O	-0.168	-0.207	>99
OC(O)=COCBr	O=C(O)COCBr	-1.095	-1.069	>99
O=C(O)COC=C(O)O	O=C(O)COCC(=O)O	-1.028	-1.010	>99
OC(O)=COC=C(O)O	O=C(O)COCC(=O)O	-2.168	-2.113	>99
OC(O)=COCC1CC1	O=C(O)COCC1CC1	-1.031	-1.014	>99
OCCOC=C(O)O	O=C(O)COCCO	-0.988	-1.023	>99
OC(O)=COCCl	O=C(O)COCCl	-1.089	-1.065	>99
OC(O)=COCF	O=C(O)COCF	-1.068	-1.045	>99